## Computed conformers (isolated molecules, atoms numbered as in the SMILES, hydrogens last, ±0.4 kJ/mol)

### N[C@]1(O)CC[C@H](C(=O)O)[C@@H]1S

conformer: shape | relative energy (kJ/mol)
1: H12-N1-C2-O3 64°; N1-C2-O3-H14 51°; C5-C6-C7-O8 -47°; C6-C7-O9-H20 177°; C6-C10-S11-H22 -82°; hydrogen bond N1-H···O8 2.13 Å | 0.00
2: H12-N1-C2-O3 166°; N1-C2-O3-H14 -33°; C5-C6-C7-O8 -25°; C6-C7-O9-H20 177°; C6-C10-S11-H22 -177° | 2.49
3: H12-N1-C2-O3 71°; N1-C2-O3-H14 40°; C5-C6-C7-O8 -9°; C6-C7-O9-H20 177°; C6-C10-S11-H22 -41° | 3.43
4: H12-N1-C2-O3 172°; N1-C2-O3-H14 -45°; C5-C6-C7-O8 -141°; C6-C7-O9-H20 177°; C6-C10-S11-H22 64° | 5.68
5: H12-N1-C2-O3 -54°; N1-C2-O3-H14 64°; C5-C6-C7-O8 10°; C6-C7-O9-H20 -178°; C6-C10-S11-H22 -51° | 7.96

### N[C@]1(O)CC[C@@H](C(=O)O)[C@H]1S

1: H12-N1-C2-O3 54°; N1-C2-O3-H14 -177°; C5-C6-C7-O8 69°; C6-C7-O9-H20 178°; C6-C10-S11-H22 90°; hydrogen bond O3-H···O8 1.91 Å | 0.00
2: H12-N1-C2-O3 57°; N1-C2-O3-H14 169°; C5-C6-C7-O8 44°; C6-C7-O9-H20 -177°; C6-C10-S11-H22 -85°; hydrogen bond O3-H···O8 1.95 Å | 2.57
3: H12-N1-C2-O3 54°; N1-C2-O3-H14 52°; C5-C6-C7-O8 -121°; C6-C7-O9-H20 2°; C6-C10-S11-H22 45°; hydrogen bond O9-H···O3 1.79 Å | 6.34
4: H12-N1-C2-O3 164°; N1-C2-O3-H14 -40°; C5-C6-C7-O8 -117°; C6-C7-O9-H20 3°; C6-C10-S11-H22 62°; hydrogen bond O9-H···O3 1.77 Å | 10.21
5: H12-N1-C2-O3 -52°; N1-C2-O3-H14 163°; C5-C6-C7-O8 -169°; C6-C7-O9-H20 178°; C6-C10-S11-H22 43° | 10.39

### N[C@]1(O)CC[C@@H](C(=O)O)[C@@H]1S

1: H12-N1-C2-O3 -64°; N1-C2-O3-H14 61°; C5-C6-C7-O8 94°; C6-C7-O9-H20 177°; C6-C10-S11-H22 136° | 0.00
2: H12-N1-C2-O3 54°; N1-C2-O3-H14 -173°; C5-C6-C7-O8 86°; C6-C7-O9-H20 177°; C6-C10-S11-H22 170° | 3.12
3: H12-N1-C2-O3 177°; N1-C2-O3-H14 54°; C5-C6-C7-O8 121°; C6-C7-O9-H20 180°; C6-C10-S11-H22 171° | 7.18
4: H12-N1-C2-O3 -169°; N1-C2-O3-H14 44°; C5-C6-C7-O8 -25°; C6-C7-O9-H20 176°; C6-C10-S11-H22 -48° | 9.28
5: H12-N1-C2-O3 -178°; N1-C2-O3-H14 -50°; C5-C6-C7-O8 121°; C6-C7-O9-H20 180°; C6-C10-S11-H22 168° | 10.96